Effects of one substituent (calculated, isolated molecules, 298.15 K, ±2 kJ/mol)

**Bond dissociation enthalpy**

substituent: molecule; product; bond dissociation enthalpy (kJ/mol)
acetamido: CC(=O)NCOc1cccc(C(C)=O)c1; CC(=O)NCOc1c[c]cc(C(C)=O)c1 + [H]; 471
methoxy: COCOc1cccc(C(C)=O)c1; COCOc1c[c]cc(C(C)=O)c1 + [H]; 471
hydroxy: CC(=O)c1cccc(OCO)c1; CC(=O)c1c[c]cc(OCO)c1 + [H]; 471
dimethylamino: CC(=O)c1cccc(OCN(C)C)c1; CC(=O)c1c[c]cc(OCN(C)C)c1 + [H]; 472
cyclopropyl: CC(=O)c1cccc(OCC2CC2)c1; CC(=O)c1c[c]cc(OCC2CC2)c1 + [H]; 472
phenyl: CC(=O)c1cccc(OCc2ccccc2)c1; CC(=O)c1c[c]cc(OCc2ccccc2)c1 + [H]; 472
amino: CC(=O)c1cccc(OCN)c1; CC(=O)c1c[c]cc(OCN)c1 + [H]; 472
acetyl: CC(=O)COc1cccc(C(C)=O)c1; CC(=O)COc1c[c]cc(C(C)=O)c1 + [H]; 472
ethyl: CCCOc1cccc(C(C)=O)c1; CCCOc1c[c]cc(C(C)=O)c1 + [H]; 472
tert-butyl: CC(=O)c1cccc(OCC(C)(C)C)c1; CC(=O)c1c[c]cc(OCC(C)(C)C)c1 + [H]; 472
isopropyl: CC(=O)c1cccc(OCC(C)C)c1; CC(=O)c1c[c]cc(OCC(C)C)c1 + [H]; 472
methyl: CCOc1cccc(C(C)=O)c1; CCOc1c[c]cc(C(C)=O)c1 + [H]; 472
benzyl: CC(=O)c1cccc(OCCc2ccccc2)c1; CC(=O)c1c[c]cc(OCCc2ccccc2)c1 + [H]; 472
aminomethyl: CC(=O)c1cccc(OCCN)c1; CC(=O)c1c[c]cc(OCCN)c1 + [H]; 472
H: COc1cccc(C(C)=O)c1; COc1c[c]cc(C(C)=O)c1 + [H]; 472
vinyl: C=CCOc1cccc(C(C)=O)c1; C=CCOc1c[c]cc(C(C)=O)c1 + [H]; 472
methylthio: CSCOc1cccc(C(C)=O)c1; CSCOc1c[c]cc(C(C)=O)c1 + [H]; 472
methylsulfonyl: CC(=O)c1cccc(OCS(C)(=O)=O)c1; CC(=O)c1c[c]cc(OCS(C)(=O)=O)c1 + [H]; 472
ethynyl: C#CCOc1cccc(C(C)=O)c1; C#CCOc1c[c]cc(C(C)=O)c1 + [H]; 472
hydroxymethyl: CC(=O)c1cccc(OCCO)c1; CC(=O)c1c[c]cc(OCCO)c1 + [H]; 472
methoxycarbonyl: COC(=O)COc1cccc(C(C)=O)c1; COC(=O)COc1c[c]cc(C(C)=O)c1 + [H]; 473
mercapto: CC(=O)c1cccc(OCS)c1; CC(=O)c1c[c]cc(OCS)c1 + [H]; 473
carboxy: CC(=O)c1cccc(OCC(=O)O)c1; CC(=O)c1c[c]cc(OCC(=O)O)c1 + [H]; 473
acetoxy: CC(=O)OCOc1cccc(C(C)=O)c1; CC(=O)OCOc1c[c]cc(C(C)=O)c1 + [H]; 473
carbamoyl: CC(=O)c1cccc(OCC(N)=O)c1; CC(=O)c1c[c]cc(OCC(N)=O)c1 + [H]; 473
fluoro: CC(=O)c1cccc(OCF)c1; CC(=O)c1c[c]cc(OCF)c1 + [H]; 473
chloro: CC(=O)c1cccc(OCCl)c1; CC(=O)c1c[c]cc(OCCl)c1 + [H]; 473
trifluoromethyl: CC(=O)c1cccc(OCC(F)(F)F)c1; CC(=O)c1c[c]cc(OCC(F)(F)F)c1 + [H]; 473
cyano: CC(=O)c1cccc(OCC#N)c1; CC(=O)c1c[c]cc(OCC#N)c1 + [H]; 473
bromo: CC(=O)c1cccc(OCBr)c1; CC(=O)c1c[c]cc(OCBr)c1 + [H]; 473
nitro: CC(=O)c1cccc(OC[N+](=O)[O-])c1; CC(=O)c1c[c]cc(OC[N+](=O)[O-])c1 + [H]; 474
formyl: CC(=O)c1cccc(OCC=O)c1; CC(=O)c1c[c]cc(OCC=O)c1 + [H]; 476

amino: CN(C[N+](=O)[O-])C(=O)CN; CN(C[N+](=O)[O-])C(=O)[CH]N + [H]; 334
vinyl: C=CCC(=O)N(C)C[N+](=O)[O-]; C=C[CH]C(=O)N(C)C[N+](=O)[O-] + [H]; 344
dimethylamino: CN(C)CC(=O)N(C)C[N+](=O)[O-]; CN(C)[CH]C(=O)N(C)C[N+](=O)[O-] + [H]; 348
acetamido: CC(=O)NCC(=O)N(C)C[N+](=O)[O-]; CC(=O)N[CH]C(=O)N(C)C[N+](=O)[O-] + [H]; 351
mercapto: CN(C[N+](=O)[O-])C(=O)CS; CN(C[N+](=O)[O-])C(=O)[CH]S + [H]; 352
hydroxy: CN(C[N+](=O)[O-])C(=O)CO; CN(C[N+](=O)[O-])C(=O)[CH]O + [H]; 353
phenyl: CN(C[N+](=O)[O-])C(=O)Cc1ccccc1; CN(C[N+](=O)[O-])C(=O)[CH]c1ccccc1 + [H]; 361
methylthio: CSCC(=O)N(C)C[N+](=O)[O-]; CS[CH]C(=O)N(C)C[N+](=O)[O-] + [H]; 364
ethynyl: C#CCC(=O)N(C)C[N+](=O)[O-]; C#C[CH]C(=O)N(C)C[N+](=O)[O-] + [H]; 367
methoxy: COCC(=O)N(C)C[N+](=O)[O-]; CO[CH]C(=O)N(C)C[N+](=O)[O-] + [H]; 373
cyclopropyl: CN(C[N+](=O)[O-])C(=O)CC1CC1; CN(C[N+](=O)[O-])C(=O)[CH]C1CC1 + [H]; 378
dimethylphosphino: CN(C[N+](=O)[O-])C(=O)CP(C)C; CN(C[N+](=O)[O-])C(=O)[CH]P(C)C + [H]; 379
formyl: CN(C[N+](=O)[O-])C(=O)CC=O; CN(C[N+](=O)[O-])C(=O)[CH]C=O + [H]; 384
cyano: CN(C[N+](=O)[O-])C(=O)CC#N; CN(C[N+](=O)[O-])C(=O)[CH]C#N + [H]; 389
chloro: CN(C[N+](=O)[O-])C(=O)CCl; CN(C[N+](=O)[O-])C(=O)[CH]Cl + [H]; 390
acetoxy: CC(=O)OCC(=O)N(C)C[N+](=O)[O-]; CC(=O)O[CH]C(=O)N(C)C[N+](=O)[O-] + [H]; 390
carboxy: CN(C[N+](=O)[O-])C(=O)CC(=O)O; CN(C[N+](=O)[O-])C(=O)[CH]C(=O)O + [H]; 391
carbamoyl: CN(C[N+](=O)[O-])C(=O)CC(N)=O; CN(C[N+](=O)[O-])C(=O)[CH]C(N)=O + [H]; 391
methyl: CCC(=O)N(C)C[N+](=O)[O-]; C[CH]C(=O)N(C)C[N+](=O)[O-] + [H]; 394
ethyl: CCCC(=O)N(C)C[N+](=O)[O-]; CC[CH]C(=O)N(C)C[N+](=O)[O-] + [H]; 395
benzyl: CN(C[N+](=O)[O-])C(=O)CCc1ccccc1; CN(C[N+](=O)[O-])C(=O)[CH]Cc1ccccc1 + [H]; 395
isopropyl: CC(C)CC(=O)N(C)C[N+](=O)[O-]; CC(C)[CH]C(=O)N(C)C[N+](=O)[O-] + [H]; 395
acetyl: CC(=O)CC(=O)N(C)C[N+](=O)[O-]; CC(=O)[CH]C(=O)N(C)C[N+](=O)[O-] + [H]; 396
bromo: CN(C[N+](=O)[O-])C(=O)CBr; CN(C[N+](=O)[O-])C(=O)[CH]Br + [H]; 397
tert-butyl: CN(C[N+](=O)[O-])C(=O)CC(C)(C)C; CN(C[N+](=O)[O-])C(=O)[CH]C(C)(C)C + [H]; 397
fluoro: CN(C[N+](=O)[O-])C(=O)CF; CN(C[N+](=O)[O-])C(=O)[CH]F + [H]; 397
propargyl: C#CCCC(=O)N(C)C[N+](=O)[O-]; C#CC[CH]C(=O)N(C)C[N+](=O)[O-] + [H]; 400
aminomethyl: CN(C[N+](=O)[O-])C(=O)CCN; CN(C[N+](=O)[O-])C(=O)[CH]CN + [H]; 401
methoxycarbonyl: COC(=O)CC(=O)N(C)C[N+](=O)[O-]; COC(=O)[CH]C(=O)N(C)C[N+](=O)[O-] + [H]; 403
hydroxymethyl: CN(C[N+](=O)[O-])C(=O)CCO; CN(C[N+](=O)[O-])C(=O)[CH]CO + [H]; 407
nitro: CN(C[N+](=O)[O-])C(=O)C[N+](=O)[O-]; CN(C[N+](=O)[O-])C(=O)[CH][N+](=O)[O-] + [H]; 408
H: CC(=O)N(C)C[N+](=O)[O-]; [CH2]C(=O)N(C)C[N+](=O)[O-] + [H]; 414
trifluoromethyl: CN(C[N+](=O)[O-])C(=O)CC(F)(F)F; CN(C[N+](=O)[O-])C(=O)[CH]C(F)(F)F + [H]; 421
methylsulfonyl: CN(C[N+](=O)[O-])C(=O)CS(C)(=O)=O; CN(C[N+](=O)[O-])C(=O)[CH]S(C)(=O)=O + [H]; 424

**Deprotonation enthalpy**

substituent: molecule; product; deprotonation enthalpy (kJ/mol)
nitro: CCCC[N+](=O)[O-]; CCC[CH-][N+](=O)[O-]; 1490
formyl: CCCCC=O; CCC[CH-]C=O; 1522
acetyl: CCCCC(C)=O; CCC[CH-]C(C)=O; 1534
carboxy: CCCCC(=O)O; CCC[CH-]C(=O)O; 1542
methylsulfonyl: CCCCS(C)(=O)=O; CCC[CH-]S(C)(=O)=O; 1543
methoxycarbonyl: CCCCC(=O)OC; CCC[CH-]C(=O)OC; 1554
carbamoyl: CCCCC(N)=O; CCC[CH-]C(N)=O; 1568
cyano: CCCCC#N; CCC[CH-]C#N; 1570